Conformers, computed (gas phase, atoms numbered as in the SMILES, hydrogens last, from a machine-learned potential, ±0.1 kcal/mol)

CC[C@H]1CCCCC[C@@H]1SC:

conformer	shape	ΔE (kcal/mol)
1	C1-C2-C3-C4 74°; C8-C9-S10-C11 74°	0.00
2	C1-C2-C3-C4 -56°; C8-C9-S10-C11 75°	0.60
3	C1-C2-C3-C4 72°; C8-C9-S10-C11 -55°	0.94
4	C1-C2-C3-C4 -62°; C8-C9-S10-C11 73°	1.93
5	C1-C2-C3-C4 60°; C8-C9-S10-C11 75°	2.68

CCC(=S)CO:

conformer	shape	ΔE (kcal/mol)
1	C1-C2-C3-S4 -82°; C2-C3-C5-O6 -173°; C3-C5-O6-H14 -5°	0.00
2	C1-C2-C3-S4 -91°; C2-C3-C5-O6 62°; C3-C5-O6-H14 70°	4.03
3	C1-C2-C3-S4 104°; C2-C3-C5-O6 -28°; C3-C5-O6-H14 81°	4.76

C=CC[C@H]1C(=O)NC(=O)[C@H]1O:

conformer	shape	ΔE (kcal/mol)
1	C1-C2-C3-C4 106°; C2-C3-C4-C5 -56°; C8-C10-O11-H20 -35°	0.00
2	C1-C2-C3-C4 -110°; C2-C3-C4-C5 -48°; C8-C10-O11-H20 -27°	0.72
3	C1-C2-C3-C4 -114°; C2-C3-C4-C5 174°; C8-C10-O11-H20 -55°	1.36
4	C1-C2-C3-C4 113°; C2-C3-C4-C5 166°; C8-C10-O11-H20 -58°	1.56
5	C1-C2-C3-C4 -4°; C2-C3-C4-C5 166°; C8-C10-O11-H20 -57°	2.00

C=CC[C@H]1C(=O)NC(=O)[C@@H]1O:

conformer	shape	ΔE (kcal/mol)
1	C1-C2-C3-C4 -112°; C2-C3-C4-C5 -58°; C8-C10-O11-H20 40°	0.00
2	C1-C2-C3-C4 120°; C2-C3-C4-C5 179°; C8-C10-O11-H20 44°	0.71
3	C1-C2-C3-C4 98°; C2-C3-C4-C5 -66°; C8-C10-O11-H20 41°	0.85
4	C1-C2-C3-C4 -123°; C2-C3-C4-C5 175°; C8-C10-O11-H20 38°	1.02
5	C1-C2-C3-C4 9°; C2-C3-C4-C5 -62°; C8-C10-O11-H20 46°	2.10